## Reaction enthalpies from bond strengths (calculated, isolated molecules, 298.15 K, bond dissociation enthalpies in kJ/mol, ±3 kJ/mol)

CC(=O)NC1CC(F)CCC1C(C)C + ClCl (chlorine) → Cl (hydrogen chloride) + CC(C)C1CCC(F)CC1NC(=O)CCl; broken H-C in CC(=O)NC1CC(F)CCC1C(C)C 417.1, Cl-Cl in ClCl (chlorine) 242.0; formed H-Cl in Cl (hydrogen chloride) 431.1, C-Cl in CC(C)C1CCC(F)CC1NC(=O)CCl 341.1; ΔH 659.1 - 772.2 = -113.1 kJ/mol

Nc1ccc(C2CSCS2)cc1 + OO (hydrogen peroxide) → Nc1ccc(O)cc1 + OC1CSCS1; broken C-C in Nc1ccc(C2CSCS2)cc1 398.7, O-O in OO (hydrogen peroxide) 209.5; formed C-O in Nc1ccc(O)cc1 462.2, C-O in OC1CSCS1 377.7; ΔH 608.2 - 839.9 = -231.7 kJ/mol

Nc1ccc(CC(=O)C=CCC(=O)O)cc1 + Br (hydrogen bromide) → O=C(O)CBr + C=CC(=O)Cc1ccc(N)cc1; broken C-C in Nc1ccc(CC(=O)C=CCC(=O)O)cc1 406.9, Br-H in Br (hydrogen bromide) 364.7; formed C-Br in O=C(O)CBr 259.6, C-H in C=CC(=O)Cc1ccc(N)cc1 461.4; ΔH 771.6 - 721.0 = 50.6 kJ/mol